Calculated dissociation curves (isolated molecules, molecules kept rigid in the shapes that they have in contact, zero with the same shapes far apart, from a machine-learned potential, ±0.4 kJ/mol):

**CC(N)N and chloromethane, CCl, N···Cl**

distance (Å),interaction energy (kJ/mol)
3.07,-8
3.27,-15
3.47,-16
3.67,-16
3.87,-14
4.17,-11
4.47,-8
4.97,-5
5.47,-3
6.47,-1
7.47,-1
9.47,0

**OC=O and [SiH4], O···Si**

distance (Å),interaction energy (kJ/mol)
2.80,-4
3.00,-10
3.20,-11
3.40,-10
3.60,-9
3.90,-6
4.20,-4
4.70,-2
5.20,-1
6.20,0
7.20,0
9.20,0

**N#CC(=O)CCl and 2-pyridone, O=c1cccc[nH]1, C···O**

distance (Å),interaction energy (kJ/mol)
2.41,-30
2.61,-48
2.81,-52
3.01,-50
3.21,-45
3.51,-36
3.81,-29
4.31,-19
4.81,-13
5.81,-7
6.81,-4
8.81,-2

**CPC and toluene, Cc1ccccc1, P···C**

distance (Å),interaction energy (kJ/mol)
3.68,-8
3.88,-16
4.08,-17
4.28,-16
4.48,-14
4.78,-11
5.08,-8
5.58,-5
6.08,-3
7.08,-1
8.08,-1
10.08,0